Conformers of C=CCOc1cccc(C(F)(F)F)c1 (computed, isolated molecules, atoms numbered as in the SMILES, hydrogens last, ±0.1 kcal/mol):

| conformer | shape | ΔE (kcal/mol) |
| --- | --- | --- |
| 1 | C1-C2-C3-O4 2°; C2-C3-O4-C5 82°; C3-O4-C5-C6 173°; C8-C9-C10-F11 -153° | 0.00 |
| 2 | C1-C2-C3-O4 0°; C2-C3-O4-C5 -180°; C3-O4-C5-C6 -179°; C8-C9-C10-F11 29° | 0.02 |
| 3 | C1-C2-C3-O4 128°; C2-C3-O4-C5 178°; C3-O4-C5-C6 -178°; C8-C9-C10-F11 23° | 0.05 |
| 4 | C1-C2-C3-O4 127°; C2-C3-O4-C5 177°; C3-O4-C5-C6 -179°; C8-C9-C10-F11 -53° | 0.20 |
| 5 | C1-C2-C3-O4 -125°; C2-C3-O4-C5 -178°; C3-O4-C5-C6 0°; C8-C9-C10-F11 29° | 0.38 |